Conformers of CN[C@@H]1CO[C@H]2CC[C@@H]3CCSC[C@]32C1, calculated (gas phase, atoms numbered as in the SMILES, hydrogens last, ±0.004 eV):

conformer: shape | ΔE (eV)
1: C1-N2-C3-C4 -168°; N2 on C3 equatorial; C7 on C6 equatorial; C13 on C14 axial; C9 on C14 equatorial; C8 on C9 equatorial; C15 on C14 axial; C6 on C14 equatorial | 0.000
2: C1-N2-C3-C4 -71°; N2 on C3 equatorial; C7 on C6 equatorial; C13 on C14 axial; C9 on C14 equatorial; C8 on C9 equatorial; C15 on C14 axial; C6 on C14 equatorial | 0.005
3: C1-N2-C3-C4 -168° | 0.062
4: C1-N2-C3-C4 -72° | 0.068
5: C1-N2-C3-C4 65°; N2 on C3 equatorial; C7 on C6 equatorial; C13 on C14 axial; C9 on C14 equatorial; C8 on C9 equatorial; C15 on C14 axial; C6 on C14 equatorial | 0.110